# Geometry (computed, gas phase, Å, at the energy minimum)

29
C13H13F2N
H 2.0944 -2.5384 4.8091
H -3.5629 0.5413 -1.3774
F 3.6756 -3.6377 4.3252
H 4.1638 -1.5461 2.7293
H -2.3343 -0.2779 0.4448
C -0.4026 1.9047 -3.0936
C -0.3365 -1.0890 1.9472
C 3.0946 -2.4061 4.4068
H 0.6816 1.1014 -1.4529
C 3.1595 -1.7257 3.0895
H 0.7111 -0.1342 0.2930
H -3.7592 1.7450 -3.5095
F 3.8201 -1.7034 5.3229
H -2.5816 2.6479 -5.4179
C -2.6700 0.9228 -1.8562
H 0.4862 2.2985 -3.5699
C 2.0995 -1.3400 2.3607
N -1.7564 2.8368 -4.8748
C -0.2980 1.2268 -1.8931
C -0.2641 -0.3754 0.6950
H 2.3136 -0.8498 1.4202
H -0.9277 2.8438 -5.4446
H 0.4642 -2.0388 3.6182
C -1.6496 2.0997 -3.6987
H -1.3368 -1.2936 2.3120
C -1.4300 0.7160 -1.2440
C -2.7850 1.5990 -3.0610
C -1.3719 -0.0083 0.0193
C 0.7024 -1.5192 2.7005
SMILES: Nc1ccc(/C=C/C=C\C=C/C(F)F)cc1

36
C11H12N6O6S
O -0.9960 2.2223 -0.3601
N -3.8238 -3.9784 2.5551
H 3.3155 2.4972 -3.6015
H 1.7230 0.5253 1.0460
H 3.6815 3.8506 -0.3674
H 0.6530 3.8833 0.0245
O 2.4636 0.7652 -2.9038
H 1.1472 -1.4547 -0.9238
C -4.2662 -3.3892 0.5126
N -4.7377 -4.0804 1.4972
O -2.7178 -1.6780 -1.0774
C 1.8896 1.3628 -0.9293
H 2.4819 4.6427 -1.3896
H 1.8887 4.5366 1.1159
C 2.8344 2.0500 -2.7499
H -4.7193 -3.2479 -0.4512
H -1.1321 -1.1257 1.6193
N -3.0565 -2.8108 0.8529
N -0.6976 -0.2169 -0.2004
C 0.0578 -2.5000 0.5061
H 1.7687 -2.9993 -0.4152
C 2.5024 2.4973 -1.5151
H -1.1747 -0.1501 -1.0927
S -0.4519 1.2303 0.5102
O 1.7693 2.5338 1.1436
C 2.6667 3.7736 -0.7590
N 1.8620 0.3317 -1.7332
C -2.8469 -3.2316 2.1555
C 1.6704 3.7569 0.3932
H -1.9659 -2.9929 2.7204
C 1.3657 1.3791 0.4696
C -2.3285 -1.9615 0.0281
C -1.0173 -1.3965 0.5701
N 1.0716 -2.2797 -0.3444
O -0.8180 1.1413 1.8851
O -0.0629 -3.4859 1.2086
SMILES: NC(=O)[C@@H](NS(=O)(=O)[C@@H]1OCCc2conc21)C(=O)n1cnnc1

36
C11H12N6O6S
C -0.1186 -0.1789 1.7337
N -1.5184 -0.8151 -3.7139
N 0.7192 2.0988 0.4539
C 0.1895 -2.6595 2.2162
O -1.8650 2.0625 -0.3406
C 0.5451 -3.3331 3.3361
C 0.4272 1.7637 -0.9247
C 0.8948 2.8390 -1.9181
C -1.0753 1.5419 -1.0859
H -0.8938 0.4572 2.1619
H 0.2414 0.2919 -3.3350
H 0.9769 0.8584 -1.1800
O 0.5422 2.7723 -3.0797
S 1.2965 0.9397 1.4715
H 2.0858 4.4684 -2.0270
H 1.1177 -1.6200 -0.1532
H -1.2516 -3.3038 0.7786
C 0.0490 -1.8103 -0.0501
H -3.5473 0.3855 -1.5202
H -0.3982 -1.9302 -1.0339
O 0.7725 -2.4753 4.3462
C -0.1974 -3.0285 0.8242
C -2.7466 0.1121 -2.1826
H 0.6784 -4.3744 3.5691
N -2.7865 -0.7773 -3.1229
H -0.0110 2.6541 0.8897
H 0.3858 -3.8685 0.4487
N -1.4921 0.6784 -2.0975
H 2.0008 3.7265 -0.4493
C -0.7751 0.0437 -3.0904
O 1.5671 1.5961 2.7007
O 2.2930 0.2288 0.7359
N 0.5651 -1.1786 3.9019
O -0.5969 -0.6402 0.4956
N 1.6978 3.7835 -1.4044
C 0.2279 -1.3089 2.6453
SMILES: NC(=O)[C@@H](NS(=O)(=O)[C@H]1OCCc2conc21)C(=O)n1cnnc1

20
C9H6F3NO
C -0.2641 -0.4768 0.2274
N -0.4474 -0.7718 2.4374
H -0.0710 -2.6742 -0.2091
C -0.1961 -1.8783 0.5025
H -0.5540 -0.6006 3.4185
C -0.2129 0.3042 -0.9292
C 1.1128 -0.4832 -2.6762
F 1.7068 0.6839 -2.9309
O -0.1260 -0.3357 -2.1728
C -0.3124 -2.0125 1.8563
H -0.6495 2.0715 2.5118
H -0.2942 2.2521 -1.7766
C -0.4778 2.3060 0.3812
C -0.3241 1.6742 -0.8654
C -0.5292 1.5798 1.5569
F 1.9213 -1.1597 -1.8595
F 1.0090 -1.1523 -3.8110
C -0.4232 0.1917 1.4605
H -0.5605 3.3824 0.4158
H -0.3077 -2.9008 2.4625
SMILES: FC(F)(F)Oc1cccc2[nH]ccc12

26
C13H10O3
H -0.2798 -2.5055 0.9582
C -1.6748 0.3357 -0.4785
H -0.4847 3.0808 -0.4079
H -2.2670 -1.6860 -0.1589
C 0.4599 -1.3649 -2.1411
C 1.6120 -2.7552 -0.0317
H 0.0100 -0.8197 -2.9609
H 2.0564 -3.2952 0.7923
C 0.2950 -2.3175 0.0614
C 1.7757 -1.8025 -2.2346
C -1.7120 -1.1131 -0.8987
C 2.3542 -2.5001 -1.1792
H -2.2110 -1.1613 -1.8638
O -0.4985 2.0450 2.6944
C -0.7648 1.8592 1.3705
C 0.0560 3.2677 2.8080
H 0.5615 4.8554 1.4052
C -0.3779 2.9590 0.6538
O -1.5955 -0.2966 1.8134
O -1.8822 1.2599 -1.2304
H 3.3767 -2.8423 -1.2515
C 0.1590 3.8772 1.5962
C -1.3471 0.5773 1.0049
H 0.3244 3.5688 3.8041
C -0.2929 -1.6258 -0.9960
H 2.3472 -1.6003 -3.1293
SMILES: O=C(Cc1ccccc1)C(=O)c1ccco1

23
C7H13NOS
H -1.2272 2.0076 -0.1603
H 1.3220 0.4209 -2.2676
C -0.5297 -2.0642 0.5041
H 1.3244 3.2860 -0.4197
C 0.9926 2.8311 0.5178
H 1.5674 -0.4523 0.2569
H -2.2377 -3.3276 0.3839
H 0.5184 -1.3691 -1.2087
C -0.5681 1.1491 -0.1922
H 0.1188 3.3630 0.8850
H 1.7878 2.9314 1.2539
C 1.7950 0.5886 0.0579
C -0.5067 -1.3598 -0.8436
S 2.4570 0.7687 -1.6484
O 0.4866 -2.2389 1.1419
C -1.0927 0.0246 -0.7218
H -2.1237 0.1274 -1.0305
C -1.8753 -2.5109 1.0100
H -1.1164 -1.9307 -1.5454
N 0.6694 1.4230 0.3587
H -1.7940 -2.8491 2.0378
H 2.6271 0.8778 0.6964
H -2.5951 -1.6967 0.9341
SMILES: CC(=O)C/C=C\N(C)CS